Enthalpies of homolysis, calculated (isolated molecules, 298.15 K, from a machine-learned potential, ±1.9 kJ/mol):

C1NC2CCSCC2O1

| bond | radicals formed | enthalpy of homolysis (kJ/mol) |
| --- | --- | --- |
| C-H | [CH]1CC2NCOC2CS1 + hydrogen atom ([H]) | 381.5 |
| N-H | C1[N]C2CCSCC2O1 + hydrogen atom ([H]) | 384.3 |
| C-H | [CH]1SCCC2NCOC12 + hydrogen atom ([H]) | 387.5 |
| C-H | C1N[C]2CCSCC2O1 + hydrogen atom ([H]) | 387.7 |
| C-H | [CH]1NC2CCSCC2O1 + hydrogen atom ([H]) | 389.4 |
| C-H | C1NC2CCSC[C]2O1 + hydrogen atom ([H]) | 391.0 |
| C-H | [CH]1CSCC2OCNC12 + hydrogen atom ([H]) | 414.4 |

CC#CBr

| bond | radicals formed | enthalpy of homolysis (kJ/mol) |
| --- | --- | --- |
| C-H | [CH2]C#CBr + hydrogen atom ([H]) | 381.1 |
| C-Br | [C]#CC + bromine atom ([Br]) | 399.8 |
| C-C | methyl radical ([CH3]) + [C]#CBr | 523.9 |

BrC1CC1C1CO1

| bond | radicals formed | enthalpy of homolysis (kJ/mol) |
| --- | --- | --- |
| C-Br | bromine atom ([Br]) + [CH]1CC1C1CO1 | 326.9 |
| C-H | BrC1CC1[C]1CO1 + hydrogen atom ([H]) | 425.8 |
| C-H | BrC1CC1C1[CH]O1 + hydrogen atom ([H]) | 437.3 |
| C-C | BrC1[CH]C1 + [CH]1CO1 | 438.3 |
| C-H | BrC1C[C]1C1CO1 + hydrogen atom ([H]) | 441.2 |
| C-H | Br[C]1CC1C1CO1 + hydrogen atom ([H]) | 444.8 |
| C-H | BrC1[CH]C1C1CO1 + hydrogen atom ([H]) | 455.4 |

COCC(C)C(N)=O

| bond | radicals formed | enthalpy of homolysis (kJ/mol) |
| --- | --- | --- |
| C-C | [CH2]OC + C[CH]C(N)=O | 340.4 |
| C-O | methyl radical ([CH3]) + CC(C[O])C(N)=O | 351.8 |
| C-C | COC[CH]C(N)=O + methyl radical ([CH3]) | 361.5 |
| C-C | C[CH]COC + N[C]=O | 368.8 |
| C-O | methoxy radical (C[O]) + [CH2]C(C)C(N)=O | 369.0 |
| C-H | COC[C](C)C(N)=O + hydrogen atom ([H]) | 390.0 |
| C-H | CO[CH]C(C)C(N)=O + hydrogen atom ([H]) | 400.5 |
| C-H | [CH2]OCC(C)C(N)=O + hydrogen atom ([H]) | 405.8 |
| C-N | COCC(C)[C]=O + amino radical ([NH2]) | 419.2 |
| C-H | [CH2]C(COC)C(N)=O + hydrogen atom ([H]) | 426.2 |
| N-H | COCC(C)C([NH])=O + hydrogen atom ([H]) | 473.8 |